Isomers of C8H13NO2 (computed, isolated molecules, 298.15 K, machine-learned potential, ±0.9 kJ/mol)

| isomer | relative enthalpy (kJ/mol) |
| --- | --- |
| C=C(C)[C@H]1C(=O)N[C@@H]1COC | 0.0 |
| C=C(C)[C@H]1C(=O)N[C@H]1COC | 4.2 |